## Computed conformers (isolated molecules, atoms numbered as in the SMILES, hydrogens last, ±0.4 kJ/mol)

### CCC[C@@H](CCl)N1CSCCC[C@H]1NC(C)=O

| conformer | shape | relative energy (kJ/mol) |
| --- | --- | --- |
| 1 | C1-C2-C3-C4 175°; C2-C3-C4-C5 56°; C3-C4-C5-Cl6 46°; C3-C4-N7-C8 -76°; C12-C13-N14-C15 -82° | 0.00 |
| 2 | C1-C2-C3-C4 59°; C2-C3-C4-C5 54°; C3-C4-C5-Cl6 62°; C3-C4-N7-C8 -163°; C12-C13-N14-C15 -84° | 1.21 |
| 3 | C1-C2-C3-C4 -62°; C2-C3-C4-C5 -175°; C3-C4-C5-Cl6 -63°; C3-C4-N7-C8 -57°; C12-C13-N14-C15 -81° | 3.73 |
| 4 | C1-C2-C3-C4 169°; C2-C3-C4-C5 49°; C3-C4-C5-Cl6 59°; C3-C4-N7-C8 42°; C12-C13-N14-C15 -79° | 5.53 |
| 5 | C1-C2-C3-C4 175°; C2-C3-C4-C5 -65°; C3-C4-C5-Cl6 -60°; C3-C4-N7-C8 -89°; C12-C13-N14-C15 -80° | 7.83 |

### CCC[C@@H](O)[C@@H](N)[C@](O)(Br)c1ccn(C(F)(F)F)c1

| conformer | shape | relative energy (kJ/mol) |
| --- | --- | --- |
| 1 | C1-C2-C3-C4 59°; C2-C3-C4-O5 52°; C3-C4-O5-H28 -177°; C3-C4-C6-N7 42°; C4-C6-N7-H30 -170°; hydrogen bond O9-H···N7 1.99 Å | 0.00 |
| 2 | C1-C2-C3-C4 -175°; C2-C3-C4-O5 147°; C3-C4-O5-H28 -66°; C3-C4-C6-N7 56°; C4-C6-N7-H30 -172°; hydrogen bond O9-H···O5 1.75 Å | 9.45 |
| 3 | C1-C2-C3-C4 64°; C2-C3-C4-O5 56°; C3-C4-O5-H28 79°; C3-C4-C6-N7 -62°; C4-C6-N7-H30 82°; hydrogen bond O5-H···N7 2.23 Å | 10.96 |
| 4 | C1-C2-C3-C4 179°; C2-C3-C4-O5 58°; C3-C4-O5-H28 178°; C3-C4-C6-N7 43°; C4-C6-N7-H30 173°; hydrogen bond O5-H···O9 1.93 Å | 25.89 |

### CCC[C@@H](O)[C@H](N)[C@@](O)(Br)c1ccn(C(F)(F)F)c1

| conformer | shape | relative energy (kJ/mol) |
| --- | --- | --- |
| 1 | C1-C2-C3-C4 -179°; C2-C3-C4-O5 72°; C3-C4-O5-H28 -154°; C3-C4-C6-N7 -149°; C4-C6-N7-H30 51°; hydrogen bond O9-H···N7 2.03 Å | 0.00 |
| 2 | C1-C2-C3-C4 -174°; C2-C3-C4-O5 169°; C3-C4-O5-H28 60°; C3-C4-C6-N7 -74°; C4-C6-N7-H30 148°; hydrogen bond O9-H···O5 1.86 Å | 6.99 |
| 3 | C1-C2-C3-C4 -171°; C2-C3-C4-O5 176°; C3-C4-O5-H28 175°; C3-C4-C6-N7 -63°; C4-C6-N7-H30 -173°; hydrogen bond O5-H···O9 2.04 Å | 11.33 |
| 4 | C1-C2-C3-C4 -63°; C2-C3-C4-O5 -39°; C3-C4-O5-H28 -59°; C3-C4-C6-N7 -161°; C4-C6-N7-H30 41°; hydrogen bond N7-H···O5 2.04 Å; hydrogen bond O9-H···N7 1.96 Å | 14.43 |
| 5 | C1-C2-C3-C4 -65°; C2-C3-C4-O5 166°; C3-C4-O5-H28 101°; C3-C4-C6-N7 -82°; C4-C6-N7-H30 68°; hydrogen bond O5-H···N7 2.03 Å | 21.83 |

### CCC[C@@H](O)[C@H](N)[C@](O)(Br)c1ccn(C(F)(F)F)c1

| conformer | shape | relative energy (kJ/mol) |
| --- | --- | --- |
| 1 | C1-C2-C3-C4 -55°; C2-C3-C4-O5 178°; C3-C4-O5-H28 -171°; C3-C4-C6-N7 -79°; C4-C6-N7-H30 -34°; hydrogen bond N7-H···O5 2.29 Å; hydrogen bond O9-H···N7 1.97 Å | 0.00 |
| 2 | C1-C2-C3-C4 62°; C2-C3-C4-O5 57°; C3-C4-O5-H28 75°; C3-C4-C6-N7 -72°; C4-C6-N7-H30 89°; hydrogen bond O5-H···N7 2.13 Å; hydrogen bond O9-H···O5 1.84 Å | 0.87 |
| 3 | C1-C2-C3-C4 -180°; C2-C3-C4-O5 61°; C3-C4-O5-H28 -166°; C3-C4-C6-N7 -87°; C4-C6-N7-H30 -28°; hydrogen bond N7-H···O5 2.19 Å; hydrogen bond O9-H···N7 1.93 Å | 3.13 |
| 4 | C1-C2-C3-C4 -68°; C2-C3-C4-O5 73°; C3-C4-O5-H28 52°; C3-C4-C6-N7 -68°; C4-C6-N7-H30 154°; hydrogen bond O9-H···O5 1.86 Å | 8.35 |
| 5 | C1-C2-C3-C4 -86°; C2-C3-C4-O5 59°; C3-C4-O5-H28 -167°; C3-C4-C6-N7 -87°; C4-C6-N7-H30 -28°; hydrogen bond N7-H···O5 2.19 Å; hydrogen bond O9-H···N7 1.92 Å | 10.06 |

### CCC[C@@]1(Cl)C[C@@H](CCCc2ccccc2)S[C@H]1C

| conformer | shape | relative energy (kJ/mol) |
| --- | --- | --- |
| 1 | C1-C2-C3-C4 176°; C2-C3-C4-Cl5 60°; C6-C7-C8-C9 178°; C7-C8-C9-C10 58°; C8-C9-C10-C11 57° | 0.00 |
| 2 | C1-C2-C3-C4 173°; C2-C3-C4-Cl5 60°; C6-C7-C8-C9 -66°; C7-C8-C9-C10 -178°; C8-C9-C10-C11 63° | 4.42 |
| 3 | C1-C2-C3-C4 177°; C2-C3-C4-Cl5 61°; C6-C7-C8-C9 53°; C7-C8-C9-C10 169°; C8-C9-C10-C11 179° | 6.75 |
| 4 | C1-C2-C3-C4 177°; C2-C3-C4-Cl5 61°; C6-C7-C8-C9 57°; C7-C8-C9-C10 173°; C8-C9-C10-C11 -179° | 7.02 |
| 5 | C1-C2-C3-C4 176°; C2-C3-C4-Cl5 60°; C6-C7-C8-C9 -64°; C7-C8-C9-C10 -176°; C8-C9-C10-C11 -172° | 9.03 |

### CCC[C@@]1(Cl)C[C@H](CCCc2ccccc2)S[C@@H]1C

| conformer | shape | relative energy (kJ/mol) |
| --- | --- | --- |
| 1 | C1-C2-C3-C4 -177°; C2-C3-C4-Cl5 62°; C6-C7-C8-C9 -179°; C7-C8-C9-C10 -77°; C8-C9-C10-C11 63° | 0.00 |
| 2 | C1-C2-C3-C4 -180°; C2-C3-C4-Cl5 59°; C6-C7-C8-C9 63°; C7-C8-C9-C10 66°; C8-C9-C10-C11 -78° | 0.53 |
| 3 | C1-C2-C3-C4 172°; C2-C3-C4-Cl5 -69°; C6-C7-C8-C9 65°; C7-C8-C9-C10 178°; C8-C9-C10-C11 63° | 0.62 |
| 4 | C1-C2-C3-C4 -178°; C2-C3-C4-Cl5 61°; C6-C7-C8-C9 178°; C7-C8-C9-C10 179°; C8-C9-C10-C11 179° | 2.15 |
| 5 | C1-C2-C3-C4 -176°; C2-C3-C4-Cl5 64°; C6-C7-C8-C9 -59°; C7-C8-C9-C10 -175°; C8-C9-C10-C11 -180° | 6.33 |